Calculated conformers of C[C@@]1(CN)CO[C@@H]2O[C@@H]([Si](C)(C)C)[C@H](C=O)C[C@@H]21 (gas phase, atoms numbered as in the SMILES, hydrogens last, from a machine-learned potential, ±0.4 kJ/mol)

conformer,shape,energy above the lowest (kJ/mol)
1,C1-C2-C3-N4 -63°; C2-C3-N4-H24 -171°; O8-C9-Si10-C11 72°; C9-C14-C15-O16 124°; O6 on C7 axial; Si10 on C9 equatorial; C15 on C14 equatorial; C2 on C18 equatorial,0.00
2,C1-C2-C3-N4 63°; C2-C3-N4-H24 -77°; O8-C9-Si10-C11 72°; C9-C14-C15-O16 126°; O6 on C7 axial; Si10 on C9 equatorial; C15 on C14 equatorial; C2 on C18 equatorial,2.51
3,C1-C2-C3-N4 -63°; C2-C3-N4-H24 -172°; O8-C9-Si10-C11 178°; C9-C14-C15-O16 -28°; O6 on C7 axial; Si10 on C9 equatorial; C15 on C14 equatorial; C2 on C18 equatorial,2.80
4,C1-C2-C3-N4 63°; C2-C3-N4-H24 61°; O8-C9-Si10-C11 70°; C9-C14-C15-O16 125°; O6 on C7 axial; Si10 on C9 equatorial; C15 on C14 equatorial; C2 on C18 equatorial,6.37
5,C1-C2-C3-N4 63°; C2-C3-N4-H24 -77°; O8-C9-Si10-C11 63°; C9-C14-C15-O16 -25°; O6 on C7 axial; Si10 on C9 equatorial; C15 on C14 equatorial; C2 on C18 equatorial,6.67